Geometry (calculated, gas phase, Å, at the energy minimum)

**N#Cc1ccc(/N=C/C=C/c2ccncc2)cc1, C15H11N3**

29
N#Cc1ccc(/N=C/C=C/c2ccncc2)cc1
C 1.735 -2.954 -2.426
N -0.417 -0.146 1.506
C -2.184 2.882 3.799
C -2.656 2.643 2.508
C 1.434 -1.630 -2.756
C -0.582 1.102 3.550
C 2.325 -3.770 -3.379
C -2.770 3.921 4.594
C -1.144 2.105 4.319
H -2.459 1.444 0.743
N 2.634 -3.372 -4.618
C 0.477 -0.936 -0.549
H 0.632 0.308 -2.220
H 2.600 -1.795 -5.934
C -0.120 0.088 0.282
C 0.818 -0.686 -1.825
H 2.564 -4.798 -3.138
H -0.286 1.069 -0.174
H 0.636 -1.899 -0.084
C -1.026 0.883 2.243
H 1.519 -3.353 -1.445
C 1.752 -1.213 -4.048
N -3.240 4.766 5.231
H 1.543 -0.200 -4.364
H -3.474 3.233 2.120
H -0.792 2.289 5.323
C 2.345 -2.108 -4.930
H 0.212 0.482 3.940
C -2.078 1.648 1.734

Rotational constants (GHz): 2.333, 0.108, 0.105

**CO/C=C/[C@H](O)Cl, C4H7ClO2**

14
CO/C=C/[C@H](O)Cl
C 1.679 1.497 0.950
H 1.584 0.761 1.749
C -1.305 -1.138 -0.563
H -1.011 -1.511 -1.543
Cl -1.400 -2.656 0.456
C 0.819 0.047 -0.672
H 1.018 -0.407 -1.633
H -3.201 -1.165 -0.872
H 2.576 2.088 1.097
O -2.549 -0.524 -0.577
H 0.802 2.145 0.946
C -0.304 -0.211 0.003
H -0.539 0.222 0.963
O 1.830 0.854 -0.305

Rotational constants (GHz): 4.309, 0.975, 0.891

**C=CC/C=C/C(=O)OCC(C)C, C10H16O2**

28
C=CC/C=C/C(=O)OCC(C)C
C 3.629 -2.099 -1.188
C 2.183 -0.367 -2.295
H -2.315 2.878 2.375
C -0.013 -0.549 0.812
H 3.842 -2.640 -0.266
H -0.828 0.831 2.855
H -4.189 0.908 0.921
H 1.330 0.299 -2.183
H 0.937 -2.641 -1.405
H -1.832 0.375 0.003
C 2.448 -1.152 -1.018
H 3.051 0.233 -2.566
H 4.525 -1.548 -1.472
O 0.077 -1.126 -0.401
H 2.669 -0.457 -0.206
C -3.957 2.900 0.335
C -3.677 1.847 1.101
H 3.426 -2.830 -1.973
H -3.174 1.574 3.152
C 1.230 -1.959 -0.607
H 1.973 -1.046 -3.124
C -1.218 0.303 0.889
C -2.682 1.860 2.218
H 1.427 -2.522 0.303
C -1.505 0.955 2.017
O 0.790 -0.716 1.698
H -4.689 2.842 -0.457
H -3.459 3.849 0.485

Rotational constants (GHz): 2.124, 0.338, 0.311

**C=CC/C=C\C(=O)OCC(C)C, C10H16O2**

28
C=CC/C=C\C(=O)OCC(C)C
H 1.396 -1.929 1.361
H 3.267 -0.561 1.856
H 5.393 2.079 0.202
C -1.767 -1.212 -0.751
H -3.477 0.448 -2.072
H -2.119 0.746 -0.022
H -1.419 -0.894 -1.733
C 2.814 1.193 0.608
C 1.487 -0.965 0.884
O -0.627 -1.468 0.087
H 1.886 1.680 0.316
C 0.399 -0.607 -0.048
C -3.210 -0.629 1.215
H 3.291 0.570 -1.447
C 4.955 1.562 -0.642
C 2.527 -0.171 1.166
H -3.805 -1.538 1.112
C -3.841 0.089 -1.110
H 5.562 1.455 -1.529
C 3.713 1.084 -0.591
H -2.271 -2.174 -0.833
H -4.521 0.837 -0.704
H -3.843 0.137 1.663
H -2.391 -0.838 1.902
C -2.694 -0.175 -0.143
H -4.416 -0.823 -1.283
H 3.307 1.794 1.373
O 0.403 0.311 -0.835

Rotational constants (GHz): 2.284, 0.358, 0.339

**O=Cc1ccc2cc(S)oc2c1, C9H6O2S**

18
O=Cc1ccc2cc(S)oc2c1
C -2.264 -1.008 2.189
C 0.721 -0.002 0.223
C 0.179 0.271 -1.042
S 4.058 0.863 -1.438
H 4.336 1.606 -0.359
O 2.073 0.199 0.215
H -1.644 0.320 -2.204
C -1.964 -0.301 -0.170
C 1.289 0.687 -1.854
C -0.023 -0.412 1.307
H 1.283 1.010 -2.879
C -1.195 0.119 -1.243
H -3.333 -1.106 1.926
H -3.032 -0.432 -0.289
C -1.391 -0.562 1.085
H 0.406 -0.617 2.277
C 2.381 0.621 -1.052
O -1.878 -1.256 3.309

Rotational constants (GHz): 2.402, 0.422, 0.359

**C=C[C@@H]1CC[C@H](N(C(F)F)S(=O)(=O)c2cnc(C)nn2)CC1, C13H18F2N4O2S**

40
C=C[C@@H]1CC[C@H](N(C(F)F)S(=O)(=O)c2cnc(C)nn2)CC1
H 4.538 -0.671 2.532
H 1.387 -2.237 -0.288
N -3.174 0.475 0.129
C -3.383 2.003 1.821
C -2.319 -0.172 0.899
H 2.250 1.868 -0.027
H 2.848 -0.818 -2.570
H 0.376 -0.294 -2.387
C 3.138 -0.022 -0.597
C 3.321 -0.486 0.819
O -2.747 -2.528 -0.051
H 2.060 1.456 -1.725
H -4.668 3.672 1.546
H 4.081 0.426 -0.918
C 1.427 -1.777 -1.275
C 0.650 0.481 -0.430
C -1.973 0.276 2.174
H -2.842 -1.557 -2.136
C -4.022 3.257 2.312
C 2.809 -1.187 -1.541
F -1.297 -1.935 -3.354
O -0.583 -2.042 1.080
H -3.255 3.979 2.584
F -1.917 0.068 -2.852
H 1.198 -2.555 -2.004
C -1.847 -1.194 -2.361
H -4.603 3.043 3.208
H 5.307 0.173 1.078
H 2.486 -0.990 1.295
N -2.517 1.384 2.643
H 0.594 0.146 0.606
H -1.265 -0.262 2.790
S -1.647 -1.667 0.211
H 3.568 -1.964 -1.451
H -0.107 1.255 -0.574
N -1.006 -1.238 -1.217
C 2.041 1.046 -0.711
C 0.367 -0.687 -1.368
C 4.446 -0.318 1.514
N -3.722 1.592 0.593

Rotational constants (GHz): 0.342, 0.205, 0.162